Electron affinities of radicals, computed (isolated molecules, 298.15 K, machine-learned potential, ±0.02 eV)

| radical | anion | electron affinity (eV) |
| --- | --- | --- |
| [N-]=[N+]=CCCC[O] | [N-]=[N+]=CCCC[O-] | 2.133 |
| COC(=O)c1oc([NH])cc1Cc1ccccc1 | COC(=O)c1oc([NH-])cc1Cc1ccccc1 | 2.163 |
| [CH2]C(=O)Oc1cccc(Cl)n1 | [CH2-]C(=O)Oc1cccc(Cl)n1 | 2.517 |